# Bond strengths (computed, isolated molecules, 298.15 K, ±2 kJ/mol)

## O=[N+]([O-])c1ccc(CBC2CCC2)cc1

bond	radicals formed	bond dissociation enthalpy (kJ/mol)
C-C	O=[N+]([O-])c1cc[c]cc1 + [CH2]BC1CCC1	410.9
C-B	[CH2]c1ccc([N+](=O)[O-])cc1 + [BH]C1CCC1	383.9
C-B	[BH]Cc1ccc([N+](=O)[O-])cc1 + [CH]1CCC1	433.6
C-H	O=[N+]([O-])c1[c]cc(CBC2CCC2)cc1 + hydrogen atom ([H])	482.1
C-H	O=[N+]([O-])c1c[c]c(CBC2CCC2)cc1 + hydrogen atom ([H])	473.7
C-H	O=[N+]([O-])c1ccc([CH]BC2CCC2)cc1 + hydrogen atom ([H])	349.3
B-H	O=[N+]([O-])c1ccc(C[B]C2CCC2)cc1 + hydrogen atom ([H])	434.3
C-H	O=[N+]([O-])c1ccc(CB[C]2CCC2)cc1 + hydrogen atom ([H])	358.1
C-H	O=[N+]([O-])c1ccc(CBC2[CH]CC2)cc1 + hydrogen atom ([H])	392.1
C-H	O=[N+]([O-])c1ccc(CBC2C[CH]C2)cc1 + hydrogen atom ([H])	415.3
C-N	O=[N+][O-] + B(Cc1cc[c]cc1)C1CCC1	313.0

## Cc1ncccn1

bond	radicals formed	bond dissociation enthalpy (kJ/mol)
C-C	methyl radical ([CH3]) + [c]1ncccn1	429.3
C-H	[CH2]c1ncccn1 + hydrogen atom ([H])	386.9
C-H	Cc1n[c]ccn1 + hydrogen atom ([H])	443.9
C-H	Cc1nc[c]cn1 + hydrogen atom ([H])	479.4

## C=C(C=CC(=O)O)c1ccco1

bond	radicals formed	bond dissociation enthalpy (kJ/mol)
C-C	C=[C]c1ccco1 + [CH]=CC(=O)O	457.9
C-C	[CH]=CC(=C)c1ccco1 + O=[C]O	437.9
C-O	C=C(C=C[C]=O)c1ccco1 + hydroxyl radical ([OH])	455.3
C-C	C=[C]C=CC(=O)O + [c]1ccco1	469.8
C-H	[CH]=C(C=CC(=O)O)c1ccco1 + hydrogen atom ([H])	476.3
C-H	C=C([C]=CC(=O)O)c1ccco1 + hydrogen atom ([H])	434.3
C-H	C=C(C=[C]C(=O)O)c1ccco1 + hydrogen atom ([H])	466.9
O-H	C=C(C=CC([O])=O)c1ccco1 + hydrogen atom ([H])	459.0
C-H	C=C(C=CC(=O)O)c1[c]cco1 + hydrogen atom ([H])	495.8
C-H	C=C(C=CC(=O)O)c1c[c]co1 + hydrogen atom ([H])	502.5
C-H	C=C(C=CC(=O)O)c1cc[c]o1 + hydrogen atom ([H])	501.9

## O=C(CS)SCO

bond	radicals formed	bond dissociation enthalpy (kJ/mol)
C-C	O=[C]SCO + [CH2]S	321.8
C-S	[CH2]C(=O)SCO + sulfanyl radical ([SH])	283.8
C-S	O=[C]CS + OC[S]	318.2
C-S	O=C([S])CS + [CH2]O	305.5
C-O	[CH2]SC(=O)CS + hydroxyl radical ([OH])	377.0
C-H	O=C([CH]S)SCO + hydrogen atom ([H])	342.0
S-H	O=C(C[S])SCO + hydrogen atom ([H])	367.2
C-H	O=C(CS)S[CH]O + hydrogen atom ([H])	386.6
O-H	[O]CSC(=O)CS + hydrogen atom ([H])	452.8

## O=C(CF)OC[N+](=O)[O-]

bond	radicals formed	bond dissociation enthalpy (kJ/mol)
C-C	O=[C]OC[N+](=O)[O-] + [CH2]F	391.9
C-F	[CH2]C(=O)OC[N+](=O)[O-] + fluorine atom ([F])	432.6
C-O	O=[C]CF + [O]C[N+](=O)[O-]	408.7
C-O	[O]C(=O)CF + [CH2][N+](=O)[O-]	370.5
C-H	O=C([CH]F)OC[N+](=O)[O-] + hydrogen atom ([H])	390.9
C-H	O=C(CF)O[CH][N+](=O)[O-] + hydrogen atom ([H])	419.3
C-N	[CH2]OC(=O)CF + O=[N+][O-]	244.1

## CCCC(=O)Nc1cccc(S(C)(=O)=O)c1

bond	radicals formed	bond dissociation enthalpy (kJ/mol)
C-C	methyl radical ([CH3]) + [CH2]CC(=O)Nc1cccc(S(C)(=O)=O)c1	377.2
C-C	ethyl radical ([CH2]C) + [CH2]C(=O)Nc1cccc(S(C)(=O)=O)c1	360.2
C-C	[CH2]CC + CS(=O)(=O)c1cccc(N[C]=O)c1	370.2
C-N	CCC[C]=O + CS(=O)(=O)c1cccc([NH])c1	355.0
C-N	CCCC([NH])=O + CS(=O)(=O)c1c[c]ccc1	464.1
C-S	CCCC(=O)Nc1c[c]ccc1 + C[S](=O)=O	348.2
C-S	CCCC(=O)Nc1cccc([S](=O)=O)c1 + methyl radical ([CH3])	300.5
C-H	[CH2]CCC(=O)Nc1cccc(S(C)(=O)=O)c1 + hydrogen atom ([H])	425.9
C-H	C[CH]CC(=O)Nc1cccc(S(C)(=O)=O)c1 + hydrogen atom ([H])	416.3
C-H	CC[CH]C(=O)Nc1cccc(S(C)(=O)=O)c1 + hydrogen atom ([H])	391.9
N-H	CCCC(=O)[N]c1cccc(S(C)(=O)=O)c1 + hydrogen atom ([H])	409.0
C-H	CCCC(=O)Nc1[c]ccc(S(C)(=O)=O)c1 + hydrogen atom ([H])	474.7
C-H	CCCC(=O)Nc1c[c]cc(S(C)(=O)=O)c1 + hydrogen atom ([H])	473.0
C-H	CCCC(=O)Nc1cc[c]c(S(C)(=O)=O)c1 + hydrogen atom ([H])	481.2
C-H	[CH2]S(=O)(=O)c1cccc(NC(=O)CCC)c1 + hydrogen atom ([H])	436.4
C-H	CCCC(=O)Nc1[c]c(S(C)(=O)=O)ccc1 + hydrogen atom ([H])	480.8

## Nc1ccc2ccc(C(=O)O)nc2c1

bond	radicals formed	bond dissociation enthalpy (kJ/mol)
C-N	amino radical ([NH2]) + O=C(O)c1ccc2cc[c]cc2n1	443.4
C-C	Nc1ccc2cc[c]nc2c1 + O=[C]O	427.0
C-O	Nc1ccc2ccc([C]=O)nc2c1 + hydroxyl radical ([OH])	472.9
N-H	[NH]c1ccc2ccc(C(=O)O)nc2c1 + hydrogen atom ([H])	386.6
C-H	Nc1[c]cc2ccc(C(=O)O)nc2c1 + hydrogen atom ([H])	475.0
C-H	Nc1c[c]c2ccc(C(=O)O)nc2c1 + hydrogen atom ([H])	474.0
C-H	Nc1ccc2[c]cc(C(=O)O)nc2c1 + hydrogen atom ([H])	471.8
C-H	Nc1ccc2c[c]c(C(=O)O)nc2c1 + hydrogen atom ([H])	486.0
O-H	Nc1ccc2ccc(C([O])=O)nc2c1 + hydrogen atom ([H])	472.2
C-H	Nc1[c]c2nc(C(=O)O)ccc2cc1 + hydrogen atom ([H])	484.8

## Cc1ccc(C(N)CS(C)(=O)=O)cc1

bond	radicals formed	bond dissociation enthalpy (kJ/mol)
C-C	methyl radical ([CH3]) + CS(=O)(=O)CC(N)c1cc[c]cc1	432.8
C-C	Cc1cc[c]cc1 + CS(=O)(=O)C[CH]N	388.6
C-N	Cc1ccc([CH]CS(C)(=O)=O)cc1 + amino radical ([NH2])	310.1
C-C	Cc1ccc([CH]N)cc1 + [CH2]S(C)(=O)=O	317.4
C-S	[CH2]C(N)c1ccc(C)cc1 + C[S](=O)=O	309.5
C-S	Cc1ccc(C(N)C[S](=O)=O)cc1 + methyl radical ([CH3])	300.3
C-H	[CH2]c1ccc(C(N)CS(C)(=O)=O)cc1 + hydrogen atom ([H])	374.3
C-H	Cc1[c]cc(C(N)CS(C)(=O)=O)cc1 + hydrogen atom ([H])	471.3
C-H	Cc1c[c]c(C(N)CS(C)(=O)=O)cc1 + hydrogen atom ([H])	471.8
C-H	Cc1ccc([C](N)CS(C)(=O)=O)cc1 + hydrogen atom ([H])	328.8
N-H	Cc1ccc(C([NH])CS(C)(=O)=O)cc1 + hydrogen atom ([H])	423.2
C-H	Cc1ccc(C(N)[CH]S(C)(=O)=O)cc1 + hydrogen atom ([H])	420.8
C-H	[CH2]S(=O)(=O)CC(N)c1ccc(C)cc1 + hydrogen atom ([H])	438.2